**Tautomers (calculated, isolated molecules, 298.15 K, machine-learned potential, ±0.02 eV)**

tautomer A	tautomer B	ΔH (A to B) (eV)	ΔG (A to B) (eV)	B at equilibrium (%)
C=Cc1cccc(NCC(=O)O)c1	C=Cc1cccc(NC=C(O)O)c1	0.931	0.934	<1
C=Cc1cccc(NCC(=O)O)c1	C=Cc1cccc(N=CC(O)O)c1	0.957	0.954	<1
CC(=O)OCSCCc1ccccc1	C=C(O)OCSCCc1ccccc1	1.126	1.138	<1
CC(=O)CSC[N+](=O)[O-]	C=C(O)CSC[N+](=O)[O-]	0.463	0.478	<1
CC(=O)CSC[N+](=O)[O-]	CC(O)=CSC=[N+]([O-])O	0.758	0.747	<1
CC(=O)CSC[N+](=O)[O-]	CC(=O)CSC=[N+]([O-])O	0.477	0.475	<1
CC(=O)CSC[N+](=O)[O-]	C=C(O)CSC=[N+]([O-])O	0.896	0.925	<1
C=C(C)CC(C)OC(=O)Cc1ccc(Cl)cc1	C=C(C)CC(C)OC(O)=Cc1ccc(Cl)cc1	1.092	1.069	<1